Computed conformers (gas phase, atoms numbered as in the SMILES, hydrogens last, machine-learned potential, ±0.1 kcal/mol)

**CC(=O)c1cnccc1/N=C\c1nnc[nH]1**

conformer: shape | energy above the lowest (kcal/mol)
1: C1-C2-C4-C5 151°; C8-C9-N10-C11 91°; N10-C11-C12-N13 -178° | 0.00
2: C1-C2-C4-C5 -128°; C8-C9-N10-C11 -96°; N10-C11-C12-N13 173° | 0.19
3: C1-C2-C4-C5 -127°; C8-C9-N10-C11 -100°; N10-C11-C12-N13 173° | 0.19
4: C1-C2-C4-C5 -21°; C8-C9-N10-C11 -110°; N10-C11-C12-N13 28° | 2.88

**CC(=O)c1cncnn1**

conformer: shape; energy above the lowest (kcal/mol)
1: C1-C2-C4-C5 -179°; 0.00
2: C1-C2-C4-C5 0°; 6.29

**CC(=O)c1cnn(/C(=N/O)NC(=O)Nc2ccncc2)c1Cl**

conformer: shape | energy above the lowest (kcal/mol)
1: C1-C2-C4-C5 179°; N6-N7-C8-N9 94°; C8-N9-O10-H27 -179°; N7-C8-N11-C12 -18°; C8-N11-C12-O13 -140°; hydrogen bond N14-H···N6 2.20 Å | 0.00
2: C1-C2-C4-C5 -180°; N6-N7-C8-N9 103°; C8-N9-O10-H27 -179°; N7-C8-N11-C12 -17°; C8-N11-C12-O13 -143°; hydrogen bond N14-H···N6 2.07 Å | 0.04
3: C1-C2-C4-C5 -179°; N6-N7-C8-N9 -124°; C8-N9-O10-H27 -180°; N7-C8-N11-C12 37°; C8-N11-C12-O13 10° | 1.72
4: C1-C2-C4-C5 -2°; N6-N7-C8-N9 -123°; C8-N9-O10-H27 180°; N7-C8-N11-C12 34°; C8-N11-C12-O13 9° | 2.64
5: C1-C2-C4-C5 -179°; N6-N7-C8-N9 -124°; C8-N9-O10-H27 -179°; N7-C8-N11-C12 34°; C8-N11-C12-O13 17° | 2.70